Computed molecules in contact (isolated molecules, best geometry found, against the relaxed molecules far apart, from a machine-learned potential, ±0.4 kJ/mol)

pair                                interaction energy (kJ/mol)
C#CCC(C)=O with CF (fluoromethane)  -18
C[P@@H]SC with Oc1ccccc1 (phenol)   -29